## Calculated binding of pairs of molecules (gas phase, best geometry found, against the relaxed molecules far apart, from a machine-learned potential, ±0.1 kcal/mol)

| pair | interaction energy (kcal/mol) |
| --- | --- |
| SC1=NOCC1 with C#C | -4.0 |
| CN with CN | -4.2 |
| CC[C@@H](C)SC with CC(C)=O | -5.7 |
| NC(=O)N[SiH3] with c1ccoc1 | -5.9 |
| OCCC1=CC1 with c1cc[nH]c1 | -6.5 |
| CC[C@@H](N)Cl with O=c1cc[nH]c(=O)[nH]1 | -10.8 |
| F with OC=O | -10.9 |
| [NH4+] with C1CO1 | -23.3 |